Bonds broken and formed (calculated, isolated molecules, 298.15 K, bond dissociation enthalpies in kJ/mol, ±2 kJ/mol)

CC(=O)c1cccnc1C=O + hydrogen bromide, Br → CC(=O)c1cccnc1Br + formaldehyde, C=O; broken C-C in CC(=O)c1cccnc1C=O 367.7, Br-H in hydrogen bromide, Br 364.7; formed C-Br in CC(=O)c1cccnc1Br 301.1, C-H in formaldehyde, C=O 368.5; ΔH 732.4 - 669.6 = 62.8 kJ/mol

CC(=O)c1cccnc1S + methane, C → CC(=O)c1cccnc1C + hydrogen sulfide, S; broken C-S in CC(=O)c1cccnc1S 341.9, C-H in methane, C 438.0; formed C-C in CC(=O)c1cccnc1C 402.9, S-H in hydrogen sulfide, S 380.5; ΔH 779.9 - 783.4 = -3.5 kJ/mol